## Computed reaction thermochemistry (gas phase, 298.15 K, ±0.7 kcal/mol)

{"reaction": "COC(=O)C(C)CC[N+](=O)[O-] + 3 [H][H] → COC(=O)C(C)CCN + 2 O", "type": "reduction of the nitro group with hydrogen", "heat_of_reaction_kcal_per_mol": -102.4}
{"reaction": "COC(=O)C(C)CC[N+](=O)[O-] + C → CCC(C)C(=O)OC + C[N+](=O)[O-]", "type": "exchange of groups with methane", "heat_of_reaction_kcal_per_mol": 5.5}